Electron affinities of radicals (computed, isolated molecules, 298.15 K, from a machine-learned potential, ±0.6 kcal/mol)

radical: anion; electron affinity (kcal/mol)
[NH]C(=O)c1ccncc1F: [NH-]C(=O)c1ccncc1F; 78.2
[O]OC1CCCC(C(F)(F)F)C1: [O-]OC1CCCC(C(F)(F)F)C1; 37.6
[CH2]C(=O)Nc1n[nH]c(C=O)c1NC(C)=O: [CH2-]C(=O)Nc1n[nH]c(C=O)c1NC(C)=O; 66.6
CC(=O)[N]c1n[nH]c(C=O)c1NC(C)=O: CC(=O)[N-]c1n[nH]c(C=O)c1NC(C)=O; 77.7
CC(=O)NC1=N[N]C(C=O)=C1NC(C)=O: CC(=O)Nc1n[n-]c(C=O)c1NC(C)=O; 78.5
CC(=O)[N]c1c(NC(C)=O)n[nH]c1C=O: CC(=O)[N-]c1c(NC(C)=O)n[nH]c1C=O; 76.4
[CH2]C(=O)Nc1c(NC(C)=O)n[nH]c1C=O: [CH2-]C(=O)Nc1c(NC(C)=O)n[nH]c1C=O; 55.6